Conformers, computed (gas phase, atoms numbered as in the SMILES, hydrogens last, ±0.4 kJ/mol)

COC(=O)[C@@]1([N+](=O)[O-])C[C@@]1(OC)[Si](C)(C)C:

conformer,shape,ΔE (kJ/mol)
1,C1-O2-C3-O4 -3°; O2-C3-C5-N6 -25°; C3-C5-N6-O7 -56°; C9-C10-O11-C12 -155°; C9-C10-Si13-C14 -106°,0.0
2,C1-O2-C3-O4 5°; O2-C3-C5-N6 88°; C3-C5-N6-O7 160°; C9-C10-O11-C12 -146°; C9-C10-Si13-C14 -90°,10.4
3,C1-O2-C3-O4 2°; O2-C3-C5-N6 178°; C3-C5-N6-O7 -58°; C9-C10-O11-C12 56°; C9-C10-Si13-C14 -5°,13.4

COC(=O)[C@@]1([N+](=O)[O-])C[C@]1(OC)[Si](C)(C)C:

conformer,shape,ΔE (kJ/mol)
1,C1-O2-C3-O4 0°; O2-C3-C5-N6 16°; C3-C5-N6-O7 -83°; C9-C10-O11-C12 -36°; C9-C10-Si13-C14 -31°,0.0
2,C1-O2-C3-O4 1°; O2-C3-C5-N6 18°; C3-C5-N6-O7 92°; C9-C10-O11-C12 146°; C9-C10-Si13-C14 91°,1.8
3,C1-O2-C3-O4 2°; O2-C3-C5-N6 -165°; C3-C5-N6-O7 -84°; C9-C10-O11-C12 145°; C9-C10-Si13-C14 -27°,4.8
4,C1-O2-C3-O4 4°; O2-C3-C5-N6 -163°; C3-C5-N6-O7 -79°; C9-C10-O11-C12 -43°; C9-C10-Si13-C14 -153°,6.6